# Effects of one substituent, calculated (isolated molecules, 298.15 K, machine-learned potential, ±2 kJ/mol)

## Bond dissociation enthalpy

substituent	molecule	product	bond dissociation enthalpy (kJ/mol)
carbamoyl	NC(=O)COCCO	NC(=O)CO[CH]CO + [H]	398
benzyl	OCCOCCc1ccccc1	OC[CH]OCCc1ccccc1 + [H]	400
hydroxymethyl	OCCOCCO	OC[CH]OCCO + [H]	404
formyl	O=CCOCCO	O=CCO[CH]CO + [H]	405
ethynyl	C#CCOCCO	C#CCO[CH]CO + [H]	405
cyano	N#CCOCCO	N#CCO[CH]CO + [H]	409
fluoro	OCCOCF	OC[CH]OCF + [H]	411
nitro	O=[N+]([O-])COCCO	O=[N+]([O-])CO[CH]CO + [H]	414

substituent	molecule	product	bond dissociation enthalpy (kJ/mol)
dimethylphosphino	C=Cc1cccc(P(C)C)c1	C=Cc1c[c]cc(P(C)C)c1 + [H]	469
tert-butyl	C=Cc1cccc(C(C)(C)C)c1	C=Cc1c[c]cc(C(C)(C)C)c1 + [H]	470
benzyl	C=Cc1cccc(Cc2ccccc2)c1	C=Cc1c[c]cc(Cc2ccccc2)c1 + [H]	470
methyl	C=Cc1cccc(C)c1	C=Cc1c[c]cc(C)c1 + [H]	470
allyl	C=CCc1cccc(C=C)c1	C=CCc1c[c]cc(C=C)c1 + [H]	471
mercapto	C=Cc1cccc(S)c1	C=Cc1c[c]cc(S)c1 + [H]	471
4-fluorophenyl	C=Cc1cccc(-c2ccc(F)cc2)c1	C=Cc1c[c]cc(-c2ccc(F)cc2)c1 + [H]	471
methoxycarbonyl	C=Cc1cccc(C(=O)OC)c1	C=Cc1c[c]cc(C(=O)OC)c1 + [H]	472

## Deprotonation enthalpy

substituent	molecule	product	deprotonation enthalpy (kJ/mol)
trifluoromethyl	CCc1cc(C(F)(F)F)[nH]n1	CCc1cc(C(F)(F)F)[n-]n1	1420
formyl	CCc1cc(C=O)[nH]n1	CCc1cc(C=O)[n-]n1	1422
fluoro	CCc1cc(F)[nH]n1	CCc1cc(F)[n-]n1	1443
acetamido	CCc1cc(NC(C)=O)[nH]n1	CCc1cc(NC(C)=O)[n-]n1	1445
mercapto	CCc1cc(S)[nH]n1	CCc1cc(S)[n-]n1	1454
methylthio	CCc1cc(SC)[nH]n1	CCc1cc(SC)[n-]n1	1457
amino	CCc1cc(N)[nH]n1	CCc1cc(N)[n-]n1	1479
isopropyl	CCc1cc(C(C)C)[nH]n1	CCc1cc(C(C)C)[n-]n1	1480